Computed geometry and vibrations (isolated molecules, Å, at the energy minimum)

**CS[C@H]1CCC[C@H](Cl)C1, C7H13ClS**

22
C7H13ClS
C 0.166 -1.775 0.237
H 3.049 -0.125 -0.735
C -0.565 -0.534 0.728
H -0.633 0.544 -1.133
H -0.233 -0.339 1.752
H -1.636 -0.728 0.759
C -0.254 0.694 -0.120
H -3.342 2.711 0.400
H 1.616 1.163 0.823
C 1.660 -1.536 0.104
H 1.668 -0.470 -1.760
H 2.050 -1.402 1.118
C -2.762 1.839 0.106
S -1.047 2.186 0.533
Cl -0.518 -2.296 -1.352
H 1.457 1.804 -0.806
C 1.251 0.934 -0.184
H 2.139 -2.420 -0.316
H -0.031 -2.614 0.900
H -3.143 0.972 0.639
C 1.973 -0.297 -0.726
H -2.865 1.691 -0.966

Frequencies (harmonic, cm-1): 53, 85, 136, 164, 191, 235, 293, 295, 358, 389, 443, 477, 589, 684, 740, 774, 850, 874, 895, 908, 926, 975, 980, 1015, 1057, 1074, 1114, 1123, 1164, 1200, 1239, 1264, 1299, 1301, 1334, 1347, 1361, 1380, 1386, 1392, 1397, 1474, 1477, 1483, 1492, 1496, 1504, 3020, 3023, 3031, 3045, 3047, 3050, 3089, 3094, 3099, 3100, 3105, 3133, 3147
Zero-point energy: 119.6 kcal/mol
Entropy at 298.15 K (vibrations below 60 cm^-1 counted as 60): 413.3 J/(mol K)
Rotational constants (GHz): 1.798, 0.768, 0.613

**CS[C@H]1CCC[C@H](N(C)C)C1, C9H19NS**

30
C9H19NS
H -1.437 1.716 -2.212
C -0.096 0.167 -0.585
H 2.389 0.211 -1.556
H -0.154 1.996 -3.394
H -1.055 0.624 -0.325
H 1.762 -0.198 0.450
H -0.999 -1.382 -1.804
H 0.584 -1.799 -1.161
H 1.439 -0.469 -2.892
C -1.011 -2.015 0.262
H -0.878 0.390 -3.254
C 0.791 0.267 0.650
H 0.901 -0.434 2.683
H 0.186 1.692 3.792
C -0.139 -1.905 1.509
C 1.633 0.440 -2.304
C -0.559 1.276 -2.684
C -0.361 -1.303 -0.922
S -1.325 0.339 2.492
C -0.632 1.885 3.098
H -0.285 2.518 2.285
H -1.429 2.400 3.629
H 2.047 1.189 -2.979
H 0.980 1.317 0.871
H 0.807 -2.423 1.327
H -0.617 -2.391 2.360
H -1.181 -3.066 0.025
H -1.990 -1.571 0.459
N 0.442 0.984 -1.676
C 0.187 -0.453 1.857

Frequencies (harmonic, cm-1): 40, 65, 91, 130, 175, 183, 221, 255, 259, 264, 280, 314, 365, 388, 432, 472, 486, 532, 603, 703, 748, 796, 859, 871, 896, 922, 936, 972, 979, 1005, 1049, 1069, 1074, 1086, 1107, 1120, 1132, 1161, 1182, 1197, 1224, 1259, 1290, 1304, 1314, 1327, 1338, 1356, 1368, 1377, 1389, 1395, 1421, 1444, 1471, 1473, 1485, 1487, 1490, 1494, 1497, 1503, 1508, 1514, 1525, 2947, 2953, 3017, 3020, 3020, 3034, 3037, 3040, 3043, 3068, 3074, 3077, 3081, 3087, 3092, 3117, 3126, 3127, 3143
Zero-point energy: 171.2 kcal/mol
Entropy at 298.15 K (vibrations below 60 cm^-1 counted as 60): 461.8 J/(mol K)
Rotational constants (GHz): 1.420, 0.622, 0.525

**CS[C@H]1CCC[C@@H](N(C)C)C1, C9H19NS**

30
C9H19NS
C 0.264 1.808 0.149
H -1.389 0.764 -0.670
H -1.216 1.576 1.692
N -0.062 1.090 -2.192
C 0.188 -0.644 -0.366
H -0.151 -2.220 3.812
H 1.278 -0.691 -0.438
H -0.810 0.738 -4.102
C 1.320 0.954 -2.617
H -0.217 -1.413 -1.027
H -1.311 -0.954 1.138
H -0.103 2.786 -0.163
C -0.929 0.350 -3.090
C -0.300 0.748 -0.789
C 0.333 0.119 2.017
H -1.968 0.484 -2.793
H 1.655 -0.092 -2.671
C -0.506 -2.891 3.033
H 1.425 1.388 -3.611
H 1.354 1.829 0.075
H 0.294 2.262 2.261
H -1.581 -2.775 2.904
H 1.425 0.065 1.994
H -0.295 -3.915 3.332
C -0.218 -0.944 1.074
H 1.982 1.494 -1.944
C -0.128 1.511 1.593
S 0.352 -2.617 1.474
H 0.023 -0.083 3.043
H -0.711 -0.728 -3.119

Frequencies (harmonic, cm-1): 51, 64, 113, 122, 140, 174, 209, 252, 257, 266, 300, 321, 342, 358, 428, 453, 475, 504, 556, 738, 775, 806, 869, 876, 888, 935, 944, 972, 978, 1000, 1052, 1069, 1081, 1089, 1114, 1123, 1145, 1161, 1183, 1193, 1245, 1249, 1290, 1297, 1310, 1324, 1347, 1358, 1366, 1377, 1381, 1383, 1418, 1445, 1473, 1477, 1486, 1489, 1491, 1494, 1496, 1504, 1509, 1514, 1526, 2951, 2957, 3005, 3010, 3021, 3028, 3031, 3035, 3042, 3070, 3078, 3080, 3085, 3087, 3094, 3118, 3129, 3129, 3144
Zero-point energy: 171.1 kcal/mol
Entropy at 298.15 K (vibrations below 60 cm^-1 counted as 60): 465.2 J/(mol K)
Rotational constants (GHz): 1.609, 0.527, 0.445